Proton affinities, computed (gas phase, 298.15 K, ±0.5 kcal/mol)

COC(=O)c1cc(C2CC2)on1

ion formed: atom | proton affinity (kcal/mol)
- COC(=O)c1cc(C2CC2)o[nH+]1: N | 212.4
- COC(=[OH+])c1cc(C2CC2)on1: O | 203.3
- C[OH+]C(=O)c1cc(C2CC2)on1: O | 185.7

(4-methoxyphenyl)cyclopropane (COc1ccc(C2CC2)cc1)

- C[OH+]c1ccc(C2CC2)cc1: O | 190.9

Cc1cccc(-c2ccc(N)cc2)c1

- Cc1cccc(-c2ccc([NH3+])cc2)c1: N | 212.7

NCc1cc2cccc(F)c2[nH]1

- [NH3+]Cc1cc2cccc(F)c2[nH]1: N | 214.5